Conformers (calculated, gas phase, atoms numbered as in the SMILES, hydrogens last, ±0.1 kcal/mol)

CNc1cnc(CCl)cc1C=O

conformer: shape | relative energy (kcal/mol)
1: C1-N2-C3-C4 -1°; N5-C6-C7-Cl8 121°; C9-C10-C11-O12 -180°; hydrogen bond N2-H···O12 1.94 Å | 0.00
2: C1-N2-C3-C4 10°; N5-C6-C7-Cl8 -106°; C9-C10-C11-O12 -8° | 7.10
3: C1-N2-C3-C4 114°; N5-C6-C7-Cl8 -97°; C9-C10-C11-O12 -17° | 8.69
4: C1-N2-C3-C4 -113°; N5-C6-C7-Cl8 -109°; C9-C10-C11-O12 19° | 8.81

CNc1cnc(NS(=O)(=O)[C@@]2(O)CCN[C@@](F)(OC)N2)nn1

1: C1-N2-C3-C4 -172°; N5-C6-N7-S8 53°; C6-N7-S8-O9 152°; N7-S8-C11-O12 78°; S8-C11-O12-H29 -47°; S8 on C11 equatorial; O12 on C11 axial; F17 on C16 axial; O18 on C16 equatorial; hydrogen bond O12-H···N5 1.92 Å | 0.00
2: C1-N2-C3-C4 -16°; N5-C6-N7-S8 -136°; C6-N7-S8-O9 28°; N7-S8-C11-O12 81°; S8-C11-O12-H29 -51°; S8 on C11 equatorial; O12 on C11 axial; F17 on C16 axial; O18 on C16 equatorial; hydrogen bond O12-H···N21 1.90 Å | 0.54
3: C1-N2-C3-C4 172°; N5-C6-N7-S8 111°; C6-N7-S8-O9 -171°; N7-S8-C11-O12 71°; S8-C11-O12-H29 46°; S8 on C11 equatorial; O12 on C11 axial; F17 on C16 axial; O18 on C16 equatorial; hydrogen bond O12-H···O10 2.23 Å; hydrogen bond N20-H···N5 2.28 Å | 3.16
4: C1-N2-C3-C4 172°; N5-C6-N7-S8 -52°; C6-N7-S8-O9 -17°; N7-S8-C11-O12 -61°; S8-C11-O12-H29 19°; S8 on C11 equatorial; O12 on C11 axial; F17 on C16 axial; O18 on C16 equatorial; hydrogen bond O12-H···N5 1.85 Å | 3.79
5: C1-N2-C3-C4 171°; N5-C6-N7-S8 -56°; C6-N7-S8-O9 -141°; N7-S8-C11-O12 160°; S8-C11-O12-H29 -72°; S8 on C11 equatorial; O12 on C11 axial; F17 on C16 axial; O18 on C16 equatorial | 3.84

CNc1cnc(NS(=O)(=O)[C@@]2(O)CCN[C@](F)(OC)N2)nn1

1: C1-N2-C3-C4 172°; N5-C6-N7-S8 132°; C6-N7-S8-O9 -149°; N7-S8-C11-O12 53°; S8-C11-O12-H29 -94°; hydrogen bond N20-H···N21 2.00 Å | 0.00
2: C1-N2-C3-C4 172°; N5-C6-N7-S8 -132°; C6-N7-S8-O9 19°; N7-S8-C11-O12 -174°; S8-C11-O12-H29 -91°; S8 on C11 equatorial; O12 on C11 axial; F17 on C16 equatorial; O18 on C16 axial; hydrogen bond N20-H···N21 1.99 Å | 0.33
3: C1-N2-C3-C4 -17°; N5-C6-N7-S8 -141°; C6-N7-S8-O9 159°; N7-S8-C11-O12 75°; S8-C11-O12-H29 -37°; hydrogen bond O12-H···N21 1.84 Å | 0.49
4: C1-N2-C3-C4 15°; N5-C6-N7-S8 51°; C6-N7-S8-O9 148°; N7-S8-C11-O12 -176°; S8-C11-O12-H29 -89°; S8 on C11 equatorial; O12 on C11 axial; F17 on C16 equatorial; O18 on C16 axial; hydrogen bond N20-H···N5 1.99 Å | 0.73
5: C1-N2-C3-C4 16°; N5-C6-N7-S8 50°; C6-N7-S8-O9 164°; N7-S8-C11-O12 -8°; S8-C11-O12-H29 63°; hydrogen bond O12-H···N5 2.04 Å; hydrogen bond N20-H···O9 2.25 Å | 3.50